**Calculated electron affinities of radicals (gas phase, 298.15 K, from a machine-learned potential, ±2 kJ/mol)**

radical: anion; electron affinity (kJ/mol)
[NH]C(=O)N1C=CC=CC1: [NH-]C(=O)N1C=CC=CC1; 264.6
C=CC[C](C=O)C(N)=O: C=CC[C-](C=O)C(N)=O; 268.5
C=CCC(C=O)C([NH])=O: C=CCC(C=O)C([NH-])=O; 324.3